# Bonds broken and formed, computed (isolated molecules, 298.15 K, bond dissociation enthalpies in kJ/mol, from a machine-learned potential, ±2 kJ/mol)

CC(=O)c1cc(Cl)[nH]n1 + BrBr -> Clc1cc(Br)n[nH]1 + CC(=O)Br
Broken: C-C in CC(=O)c1cc(Cl)[nH]n1 434, Br-Br in BrBr 192
Formed: C-Br in Clc1cc(Br)n[nH]1 352, C-Br in CC(=O)Br 290
ΔH = 626 - 642 = -16 kJ/mol

CC(=O)c1cc(N(C)C)[nH]n1 + OO -> CO + CN(C)c1cc(C(=O)O)n[nH]1
Broken: C-C in CC(=O)c1cc(N(C)C)[nH]n1 366, O-O in OO 210
Formed: C-O in CO 384, C-O in CN(C)c1cc(C(=O)O)n[nH]1 460
ΔH = 576 - 844 = -268 kJ/mol

CC(=O)c1cc(S)n[nH]1 + C -> CSc1cc(C(C)=O)[nH]n1 + [H][H]
Broken: S-H in CC(=O)c1cc(S)n[nH]1 339, C-H in C 438
Formed: S-C in CSc1cc(C(C)=O)[nH]n1 288, H-H in [H][H] 435
ΔH = 777 - 723 = 54 kJ/mol